Reaction energies (computed, gas phase, 298.15 K, ±0.03 eV)

reaction: reaction enthalpy (eV); ΔG (eV); log10 K
- N#CC(N)C(=O)NCC(=O)O → CNC(=O)C(N)C#N + O=C=O: -0.277; -0.763; 12.9
- N#CC(N)C(=O)NCC(=O)O + ClCl → N#CC(N)(Cl)C(=O)NCC(=O)O + Cl: -1.112; -1.078; 18.2
- N#CC(N)C(=O)NCC(=O)O + ClCl → N#CC(N)C(=O)NC(Cl)C(=O)O + Cl: -1.116; -1.083; 18.3
- N#CC(N)C(=O)NCC(=O)O + CN → CNC(=O)CNC(=O)C(N)C#N + O: -0.366; -0.310; 5.2
- CCCCCOC(C)=O + ClCl → CCC(Cl)CCOC(C)=O + Cl: -1.408; -1.351; 22.8
- CCCCCOC(C)=O + C → CCCC + CCOC(C)=O: 0.104; 0.029; -0.5
- CCCCCOC(C)=O + C → CCC + CCCOC(C)=O: 0.109; 0.040; -0.7
- CCCCCOC(C)=O + O → CC(=O)O + CCCCCO: 0.200; 0.141; -2.4